Calculated electron affinities of radicals (gas phase, 298.15 K, machine-learned potential, ±0.018 eV)

radical          anion             electron affinity (eV)
B[CH]S(C)=O      B[CH-]S(C)=O      2.844
B[CH]S(C)(=O)=O  B[CH-]S(C)(=O)=O  3.385